Relaxed molecules: calculated positions (Å); atoms in the order of the SMILES, hydrogens last

CC(=O)CCO/C=C/NC(C)=O

atom,x (Å),y (Å),z (Å)
C1,0.67,-3.90,1.91
C2,1.58,-2.74,1.60
O3,2.10,-2.08,2.47
C4,1.79,-2.40,0.14
C5,1.17,-1.06,-0.17
O6,-0.23,-1.19,0.03
C7,-0.96,-0.07,-0.18
C8,-0.50,1.13,-0.55
N9,-1.35,2.22,-0.75
C10,-0.88,3.44,-1.14
C11,-1.92,4.52,-1.30
O12,0.30,3.64,-1.36
H13,0.58,-4.04,2.98
H14,-0.30,-3.72,1.46
H15,1.07,-4.81,1.45
H16,1.37,-3.16,-0.52
H17,2.87,-2.34,-0.04
H18,1.58,-0.29,0.50
H19,1.36,-0.76,-1.21
H20,-2.01,-0.25,0.00
H21,0.54,1.36,-0.73
H22,-2.34,2.11,-0.59
H23,-2.94,4.16,-1.15
H24,-1.71,5.30,-0.57
H25,-1.83,4.95,-2.29

Angles: C1–C2–O3 122°, C1–C2–C4 117°, O3–C2–C4 121°, C2–C4–C5 110°, C4–C5–O6 107°, C5–O6–C7 116°, O6–C7–C8 127°, C7–C8–N9 122°, C8–N9–C10 122°, N9–C10–C11 116°, N9–C10–O12 122°, C11–C10–O12 122°

C7=C8 E: O6 and N9 on opposite sides

CC(=O)OC/C=C/[C@H]1CO1

atom,x (Å),y (Å),z (Å)
C1,1.87,-1.31,2.51
C2,1.72,-0.69,1.15
O3,1.78,-1.28,0.10
O4,1.50,0.63,1.26
C5,1.27,1.32,0.01
C6,-0.16,1.18,-0.41
C7,-0.52,0.51,-1.50
C8,-1.93,0.34,-1.93
C9,-2.83,-0.55,-1.20
O10,-2.93,0.87,-1.07
H11,2.11,-2.37,2.40
H12,2.66,-0.81,3.07
H13,0.94,-1.20,3.07
H14,1.52,2.35,0.22
H15,1.94,0.92,-0.75
H16,-0.92,1.63,0.22
H17,0.23,0.04,-2.13
H18,-2.13,0.49,-2.98
H19,-2.45,-1.06,-0.32
H20,-3.66,-1.02,-1.72

Angles: C1–C2–O3 126°, C1–C2–O4 110°, O3–C2–O4 124°, C2–O4–C5 115°, O4–C5–C6 110°, C5–C6–C7 122°, C6–C7–C8 124°, C7–C8–C9 121°, C7–C8–O10 117°, C9–C8–O10 59°, C8–C9–O10 59°, C8–O10–C9 62°

C6=C7 E: C5 and C8 on opposite sides